## Bond strengths of C=CC=C(C#N)C(=O)C(C)C, calculated (gas phase, 298.15 K, ±0.5 kcal/mol)

bond	radicals formed	bond dissociation enthalpy (kcal/mol)
C-C	C=CC=C(C#N)C(=O)[CH]C + methyl radical, [CH3]	79.1
C-C	C=CC=C([C]=O)C#N + isopropyl radical, C[CH]C	84.9
C-H	C=CC=C(C#N)C(=O)[C](C)C + hydrogen atom, [H]	89.5
C-C	C=CC=[C]C#N + CC(C)[C]=O	92.6
C-H	C=[C]C=C(C#N)C(=O)C(C)C + hydrogen atom, [H]	96.2
C-H	[CH2]C(C)C(=O)C(C#N)=CC=C + hydrogen atom, [H]	101.1
C-H	C=C[C]=C(C#N)C(=O)C(C)C + hydrogen atom, [H]	106.7
C-H	[CH]=CC=C(C#N)C(=O)C(C)C + hydrogen atom, [H]	112.3
C-C	vinyl radical, [CH]=C + [CH]=C(C#N)C(=O)C(C)C	121.7
C-C	C=CC=[C]C(=O)C(C)C + [C]#N	132.4